Computed positions (Å), relaxed positions (Å), forces (eV/Å, ±0.009) and work on the way back, half of force times distance (eV), a distorted molecule. Atoms in the order of the SMILES, hydrogens last

O[C@H]1CCC=C[C@@H]1S

{"atoms": ["O", "C", "C", "C", "C", "C", "C", "S", "H", "H", "H", "H", "H", "H", "H", "H", "H", "H"],
 "positions": [[0.251, -1.556, 1.795], [-0.089, -0.603, 0.866], [0.597, 0.717, 1.147], [0.116, 1.793, 0.239], [-0.015, 1.312, -1.172], [0.004, 0.032, -1.551], [0.23, -1.097, -0.577], [-0.738, -2.543, -1.013], [-0.136, -2.394, 1.527], [-1.211, -0.414, 0.91], [1.728, 0.511, 0.981], [0.459, 0.933, 2.172], [-0.867, 2.142, 0.561], [0.768, 2.642, 0.282], [-0.177, 2.07, -1.91], [-0.044, -0.204, -2.627], [1.256, -1.46, -0.547], [-1.987, -1.92, -1.04]],
 "relaxed_positions": [[0.276, -1.569, 1.806], [-0.116, -0.609, 0.85], [0.617, 0.685, 1.137], [0.096, 1.793, 0.23], [-0.04, 1.33, -1.192], [0.021, 0.048, -1.56], [0.195, -1.068, -0.57], [-0.781, -2.543, -1.012], [-0.137, -2.402, 1.553], [-1.197, -0.423, 0.916], [1.684, 0.523, 0.967], [0.488, 0.942, 2.189], [-0.876, 2.147, 0.587], [0.762, 2.658, 0.269], [-0.189, 2.085, -1.954], [-0.06, -0.229, -2.603], [1.223, -1.441, -0.588], [-1.968, -1.924, -1.028]],
 "forces": [[0.626, -0.489, 1.005], [-1.784, 0.377, -1.389], [2.417, -1.79, -0.699], [-0.671, -0.176, -0.418], [-0.112, -0.115, 0.174], [0.737, -0.157, -0.592], [-0.567, 1.089, 0.633], [-1.27, 0.007, -0.064], [-0.071, -0.005, -0.071], [0.909, -0.126, -0.177], [-1.624, 0.512, 0.324], [-0.063, 0.406, 1.142], [-0.094, 0.108, 0.092], [0.385, 0.553, -0.024], [-0.052, 0.281, -0.43], [-0.118, 0.001, 0.685], [0.178, 0.011, -0.249], [1.175, -0.486, 0.056]],
 "work": [[0.017], [0.034], [0.056], [0.009], [-0.001], [0.008], [0.028], [0.027], [-0.001], [0.006], [0.037], [0.011], [0.002], [0.003], [0.012], [0.009], [0.002], [0.012]]}

Sum of the work: 0.271 eV. Energy above the relaxed shape: 0.276 eV